Conformers, calculated (isolated molecules, atoms numbered as in the SMILES, hydrogens last, ±0.1 kcal/mol):

**N#Cn1cncc1C[C@H]1C[C@@H](Br)S[C@@H]1C(N)=O**

conformer	shape	ΔE (kcal/mol)
1	C6-C7-C8-C9 -89°; C7-C8-C9-C10 -60°; S13-C14-C15-N16 -25°; C14-C15-N16-H27 9°	0.00
2	C6-C7-C8-C9 -5°; C7-C8-C9-C10 170°; S13-C14-C15-N16 2°; C14-C15-N16-H27 177°	0.27
3	C6-C7-C8-C9 102°; C7-C8-C9-C10 -178°; S13-C14-C15-N16 80°; C14-C15-N16-H27 -175°	0.64
4	C6-C7-C8-C9 34°; C7-C8-C9-C10 60°; S13-C14-C15-N16 7°; C14-C15-N16-H27 -1°	0.90
5	C6-C7-C8-C9 106°; C7-C8-C9-C10 175°; S13-C14-C15-N16 77°; C14-C15-N16-H27 -14°	0.99

**Nc1ccc(CC(=O)[C@H](O)C(F)(F)F)cc1**

conformer	shape	ΔE (kcal/mol)
1	H17-N1-C2-C3 157°; C4-C5-C6-C7 -108°; C5-C6-C7-O8 -112°; C6-C7-C9-O10 -170°; C7-C9-O10-H24 -9°; hydrogen bond O10-H···O8 1.96 Å	0.00
2	H17-N1-C2-C3 -157°; C4-C5-C6-C7 64°; C5-C6-C7-O8 -116°; C6-C7-C9-O10 -172°; C7-C9-O10-H24 -8°; hydrogen bond O10-H···O8 1.95 Å	0.03
3	H17-N1-C2-C3 -26°; C4-C5-C6-C7 -110°; C5-C6-C7-O8 -114°; C6-C7-C9-O10 -170°; C7-C9-O10-H24 -10°; hydrogen bond O10-H···O8 1.96 Å	0.03

**C#C/C=N/C(=O)CC(F)F**

conformer	shape	ΔE (kcal/mol)
1	C3-N4-C5-O6 -46°; N4-C5-C7-C8 -165°; C5-C7-C8-F9 71°	0.00
2	C3-N4-C5-O6 -46°; N4-C5-C7-C8 -42°; C5-C7-C8-F9 -59°	0.30
3	C3-N4-C5-O6 42°; N4-C5-C7-C8 -171°; C5-C7-C8-F9 74°	0.61
4	C3-N4-C5-O6 -57°; N4-C5-C7-C8 -73°; C5-C7-C8-F9 -49°	2.06

15
C#C/C=N/C(=O)CC(F)F conformer 1, 0.00 kcal/mol
C 4.128 0.708 1.253
C 2.951 0.472 1.140
C 1.547 0.226 1.074
N 1.017 -0.342 0.060
C -0.378 -0.565 0.161
O -0.906 -1.022 1.145
C -1.113 -0.266 -1.120
C -2.597 -0.160 -0.903
F -2.876 0.987 -0.230
F -3.222 -0.078 -2.107
H 5.169 0.905 1.333
H 0.946 0.544 1.927
H -0.741 0.656 -1.565
H -0.903 -1.073 -1.823
H -3.022 -0.990 -0.345

15
C#C/C=N/C(=O)CC(F)F conformer 2, 0.30 kcal/mol
C -2.587 2.842 0.807
C -2.099 1.804 0.433
C -1.563 0.584 -0.074
N -0.663 -0.062 0.564
C -0.258 -1.283 -0.038
O -1.038 -2.091 -0.475
C 1.232 -1.512 0.018
C 2.028 -0.271 -0.287
F 1.709 0.175 -1.534
F 3.350 -0.574 -0.296
H -3.006 3.754 1.155
H -1.951 0.227 -1.028
H 1.484 -1.840 1.028
H 1.496 -2.297 -0.685
H 1.865 0.546 0.411

15
C#C/C=N/C(=O)CC(F)F conformer 3, 0.61 kcal/mol
C -1.582 1.380 3.875
C -1.297 0.813 2.850
C -0.984 0.071 1.673
N -0.491 0.636 0.638
C -0.279 -0.233 -0.465
O -1.072 -1.076 -0.805
C 1.020 0.034 -1.178
C 1.135 -0.743 -2.461
F 0.333 -0.191 -3.404
F 2.411 -0.658 -2.922
H -1.827 1.897 4.770
H -1.189 -1.000 1.693
H 1.113 1.099 -1.384
H 1.840 -0.238 -0.512
H 0.869 -1.793 -2.366

15
C#C/C=N/C(=O)CC(F)F conformer 4, 2.06 kcal/mol
C -3.650 -0.028 -1.566
C -2.605 -0.314 -1.037
C -1.359 -0.711 -0.464
N -0.877 -0.115 0.557
C 0.326 -0.640 1.074
O 0.435 -1.785 1.437
C 1.438 0.375 1.220
C 2.026 0.780 -0.111
F 2.312 -0.328 -0.847
F 1.143 1.514 -0.833
H -4.574 0.239 -2.016
H -0.840 -1.543 -0.940
H 1.062 1.271 1.711
H 2.222 -0.075 1.823
H 2.941 1.360 -0.009

**C#C/C=N\C(=O)CC(F)F**

conformer	shape	ΔE (kcal/mol)
1	C3-N4-C5-O6 88°; N4-C5-C7-C8 166°; C5-C7-C8-F9 171°	0.00
2	C3-N4-C5-O6 -87°; N4-C5-C7-C8 161°; C5-C7-C8-F9 169°	0.32
3	C3-N4-C5-O6 -69°; N4-C5-C7-C8 -35°; C5-C7-C8-F9 -60°	0.99
4	C3-N4-C5-O6 79°; N4-C5-C7-C8 -54°; C5-C7-C8-F9 -63°	1.33
5	C3-N4-C5-O6 -72°; N4-C5-C7-C8 -79°; C5-C7-C8-F9 -56°	2.22

15
C#C/C=N\C(=O)CC(F)F conformer 1, 0.00 kcal/mol
C 2.007 -1.823 0.902
C 2.103 -0.891 0.142
C 2.162 0.217 -0.765
N 1.267 1.121 -0.853
C 0.151 1.080 0.005
O 0.156 1.599 1.091
C -1.073 0.454 -0.622
C -2.114 0.126 0.414
F -3.264 -0.245 -0.209
F -1.702 -0.936 1.153
H 1.916 -2.638 1.577
H 3.020 0.281 -1.424
H -0.808 -0.454 -1.163
H -1.488 1.161 -1.341
H -2.333 0.946 1.093

15
C#C/C=N\C(=O)CC(F)F conformer 2, 0.32 kcal/mol
C 1.376 2.386 -1.424
C 0.678 1.481 -1.811
C -0.166 0.415 -2.267
N -0.428 -0.641 -1.604
C 0.159 -0.841 -0.339
O 1.237 -1.362 -0.207
C -0.715 -0.402 0.811
C -0.296 -1.036 2.110
F -0.952 -0.429 3.135
F -0.662 -2.342 2.119
H 1.998 3.177 -1.084
H -0.617 0.527 -3.247
H -1.760 -0.635 0.611
H -0.624 0.683 0.897
H 0.773 -0.982 2.300

15
C#C/C=N\C(=O)CC(F)F conformer 3, 0.99 kcal/mol
C -1.178 2.703 -0.906
C -0.633 2.158 0.022
C 0.051 1.547 1.120
N 0.012 0.309 1.427
C -0.813 -0.576 0.702
O -2.014 -0.537 0.759
C -0.062 -1.677 -0.014
C 1.283 -1.265 -0.547
F 1.131 -0.254 -1.446
F 1.843 -2.309 -1.209
H -1.670 3.166 -1.726
H 0.663 2.198 1.735
H 0.087 -2.492 0.696
H -0.682 -2.040 -0.830
H 1.982 -0.930 0.216

15
C#C/C=N\C(=O)CC(F)F conformer 4, 1.33 kcal/mol
C 2.232 -1.446 -1.987
C 1.182 -0.852 -1.988
C -0.079 -0.170 -1.990
N -0.495 0.602 -1.065
C 0.333 0.876 0.047
O 1.238 1.666 -0.004
C -0.089 0.151 1.303
C -1.537 0.392 1.653
F -1.731 1.708 1.920
F -1.840 -0.297 2.784
H 3.165 -1.955 -1.981
H -0.727 -0.338 -2.844
H 0.046 -0.921 1.149
H 0.538 0.483 2.127
H -2.237 0.099 0.875

**Fc1c(Sc2csnn2)c(C(F)(F)F)cc2occc12**

conformer	shape	ΔE (kcal/mol)
1	C2-C3-S4-C5 86°; C3-S4-C5-C6 151°; C3-C10-C11-F12 60°	0.00
2	C2-C3-S4-C5 59°; C3-S4-C5-C6 -147°; C3-C10-C11-F12 -57°	0.08
3	C2-C3-S4-C5 61°; C3-S4-C5-C6 -156°; C3-C10-C11-F12 -58°	0.11

**C=C(C)C(=N)CC(C)(C)C**

conformer	shape	ΔE (kcal/mol)
1	C1-C2-C4-N5 -172°; C2-C4-C6-C7 96°; C4-C6-C7-C8 -176°	0.00
2	C1-C2-C4-N5 -45°; C2-C4-C6-C7 -77°; C4-C6-C7-C8 72°	0.82
3	C1-C2-C4-N5 49°; C2-C4-C6-C7 -118°; C4-C6-C7-C8 54°	2.32